**Calculated bond dissociation enthalpies (isolated molecules, 298.15 K, some bonds left out, ±0.03 eV)**

CN(C)c1c(OC(F)(F)F)c(F)nc2ccccc12

bond	radicals formed	bond dissociation enthalpy (eV)
C-N	methyl radical ([CH3]) + C[N]c1c(OC(F)(F)F)c(F)nc2ccccc12	3.142
C-N	C[N]C + Fc1nc2ccccc2[c]c1OC(F)(F)F	4.146
C-O	CN(C)c1[c]c(F)nc2ccccc12 + [O]C(F)(F)F	4.570
C-O	CN(C)c1c([O])c(F)nc2ccccc12 + F[C](F)F	3.093
C-F	CN(C)c1c(O[C](F)F)c(F)nc2ccccc12 + fluorine atom ([F])	5.531
C-F	CN(C)c1c(OC(F)(F)F)[c]nc2ccccc12 + fluorine atom ([F])	5.360
C-H	[CH2]N(C)c1c(OC(F)(F)F)c(F)nc2ccccc12 + hydrogen atom ([H])	3.976
C-H	CN(C)c1c(OC(F)(F)F)c(F)nc2[c]cccc12 + hydrogen atom ([H])	4.995
C-H	CN(C)c1c(OC(F)(F)F)c(F)nc2c[c]ccc12 + hydrogen atom ([H])	4.903
C-H	CN(C)c1c(OC(F)(F)F)c(F)nc2cc[c]cc12 + hydrogen atom ([H])	4.906
C-H	CN(C)c1c(OC(F)(F)F)c(F)nc2ccc[c]c12 + hydrogen atom ([H])	4.853

CN(C)c1c(OCC23CCCCCC2CC3)ccnc1Cl

bond	radicals formed	bond dissociation enthalpy (eV)
C-N	methyl radical ([CH3]) + C[N]c1c(OCC23CCCCCC2CC3)ccnc1Cl	3.038
C-N	C[N]C + Clc1[c]c(OCC23CCCCCC2CC3)ccn1	3.903
C-O	CN(C)c1[c]ccnc1Cl + [O]CC12CCCCCC1CC2	4.268
C-O	CN(C)c1c([O])ccnc1Cl + [CH2]C12CCCCCC1CC2	2.659
C-C	[CH2]Oc1ccnc(Cl)c1N(C)C + C1CC[C]2CCC2CC1	3.753
C-Cl	CN(C)c1[c]nccc1OCC12CCCCCC1CC2 + chlorine atom ([Cl])	3.783
C-H	[CH2]N(C)c1c(OCC23CCCCCC2CC3)ccnc1Cl + hydrogen atom ([H])	4.034
C-H	CN(C)c1c(O[CH]C23CCCCCC2CC3)ccnc1Cl + hydrogen atom ([H])	4.155
C-H	CN(C)c1c(OCC23[CH]CCCCC2CC3)ccnc1Cl + hydrogen atom ([H])	4.206
C-H	CN(C)c1c(OCC23C[CH]CCCC2CC3)ccnc1Cl + hydrogen atom ([H])	4.131
C-H	CN(C)c1c(OCC23CCC[CH]CC2CC3)ccnc1Cl + hydrogen atom ([H])	4.178
C-H	CN(C)c1c(OCC23CCCC[CH]C2CC3)ccnc1Cl + hydrogen atom ([H])	4.179
C-H	CN(C)c1c(OCC23CCCCC[C]2CC3)ccnc1Cl + hydrogen atom ([H])	4.111
C-H	CN(C)c1c(OCC23C[CH]C2CCCCC3)ccnc1Cl + hydrogen atom ([H])	4.252
C-H	CN(C)c1c(OCC23[CH]CC2CCCCC3)ccnc1Cl + hydrogen atom ([H])	4.335
C-H	CN(C)c1c(OCC23CCCCCC2CC3)[c]cnc1Cl + hydrogen atom ([H])	4.902
C-H	CN(C)c1c(OCC23CCCCCC2CC3)c[c]nc1Cl + hydrogen atom ([H])	4.653

CN(C)c1c[nH]cc1O

bond	radicals formed	bond dissociation enthalpy (eV)
C-N	methyl radical ([CH3]) + C[N]c1c[nH]cc1O	2.732
C-N	C[N]C + Oc1[c]c[nH]c1	4.351
C-O	CN(C)c1[c]c[nH]c1 + hydroxyl radical ([OH])	4.913
C-H	[CH2]N(C)c1c[nH]cc1O + hydrogen atom ([H])	4.015
C-H	CN(C)c1[c][nH]cc1O + hydrogen atom ([H])	4.970
N-H	CN(C)C1=C[N]C=C1O + hydrogen atom ([H])	3.701
C-H	CN(C)c1c[nH][c]c1O + hydrogen atom ([H])	5.082
O-H	CN(C)c1c[nH]cc1[O] + hydrogen atom ([H])	3.326

CN(C)c1cc(C#N)nnn1

bond	radicals formed	bond dissociation enthalpy (eV)
C-N	methyl radical ([CH3]) + C[N]c1cc(C#N)nnn1	3.550
C-N	C[N]C + N#Cc1c[c]nnn1	4.457
C-C	CN(C)c1c[c]nnn1 + [C]#N	5.399
C-H	[CH2]N(C)c1cc(C#N)nnn1 + hydrogen atom ([H])	3.973
C-H	CN(C)c1[c]c(C#N)nnn1 + hydrogen atom ([H])	4.769

CN(C)c1cc(C(F)F)cc(C(F)(F)F)c1C#N

bond	radicals formed	bond dissociation enthalpy (eV)
C-N	methyl radical ([CH3]) + C[N]c1cc(C(F)F)cc(C(F)(F)F)c1C#N	3.144
C-N	C[N]C + N#Cc1[c]cc(C(F)F)cc1C(F)(F)F	4.246
C-C	CN(C)c1c[c]cc(C(F)(F)F)c1C#N + F[CH]F	4.552
C-F	CN(C)c1cc([CH]F)cc(C(F)(F)F)c1C#N + fluorine atom ([F])	4.576
C-C	CN(C)c1cc(C(F)F)c[c]c1C#N + F[C](F)F	4.670
C-F	CN(C)c1cc(C(F)F)cc([C](F)F)c1C#N + fluorine atom ([F])	5.097
C-C	CN(C)c1[c]c(C(F)(F)F)cc(C(F)F)c1 + [C]#N	5.572
C-H	[CH2]N(C)c1cc(C(F)F)cc(C(F)(F)F)c1C#N + hydrogen atom ([H])	3.965
C-H	CN(C)c1[c]c(C(F)F)cc(C(F)(F)F)c1C#N + hydrogen atom ([H])	4.937
C-H	CN(C)c1cc([C](F)F)cc(C(F)(F)F)c1C#N + hydrogen atom ([H])	3.983
C-H	CN(C)c1cc(C(F)F)[c]c(C(F)(F)F)c1C#N + hydrogen atom ([H])	5.029

CN(C)c1cc(C(N)=O)cc(N)c1F

bond	radicals formed	bond dissociation enthalpy (eV)
C-N	methyl radical ([CH3]) + C[N]c1cc(C(N)=O)cc(N)c1F	3.060
C-N	C[N]C + NC(=O)c1c[c]c(F)c(N)c1	4.112
C-C	CN(C)c1c[c]cc(N)c1F + N[C]=O	4.380
C-N	CN(C)c1cc([C]=O)cc(N)c1F + amino radical ([NH2])	4.221
C-N	CN(C)c1cc(C(N)=O)c[c]c1F + amino radical ([NH2])	4.589
C-F	CN(C)c1[c]c(N)cc(C(N)=O)c1 + fluorine atom ([F])	5.344
C-H	[CH2]N(C)c1cc(C(N)=O)cc(N)c1F + hydrogen atom ([H])	4.008
C-H	CN(C)c1[c]c(C(N)=O)cc(N)c1F + hydrogen atom ([H])	4.830
N-H	CN(C)c1cc(C([NH])=O)cc(N)c1F + hydrogen atom ([H])	4.759
C-H	CN(C)c1cc(C(N)=O)[c]c(N)c1F + hydrogen atom ([H])	4.870
N-H	CN(C)c1cc(C(N)=O)cc([NH])c1F + hydrogen atom ([H])	3.941

CN(C)c1cc(C=O)ncn1

bond	radicals formed	bond dissociation enthalpy (eV)
C-N	methyl radical ([CH3]) + C[N]c1cc(C=O)ncn1	3.501
C-N	C[N]C + O=Cc1c[c]ncn1	4.381
C-C	CN(C)c1c[c]ncn1 + formyl radical ([CH]=O)	4.048
C-H	[CH2]N(C)c1cc(C=O)ncn1 + hydrogen atom ([H])	3.969
C-H	CN(C)c1[c]c(C=O)ncn1 + hydrogen atom ([H])	4.945
C-H	CN(C)c1cc([C]=O)ncn1 + hydrogen atom ([H])	4.064
C-H	CN(C)c1cc(C=O)n[c]n1 + hydrogen atom ([H])	4.689

CN(C)c1cc(CCCc2ccccc2)c2c(c1)CNCC2

bond	radicals formed	bond dissociation enthalpy (eV)
C-N	methyl radical ([CH3]) + C[N]c1cc(CCCc2ccccc2)c2c(c1)CNCC2	2.981
C-N	C[N]C + [c]1cc(CCCc2ccccc2)c2c(c1)CNCC2	4.082
C-C	CN(C)c1c[c]c2c(c1)CNCC2 + [CH2]CCc1ccccc1	4.468
C-C	[CH2]c1cc(N(C)C)cc2c1CCNC2 + [CH2]Cc1ccccc1	3.417
C-C	[CH2]Cc1cc(N(C)C)cc2c1CCNC2 + benzyl radical ([CH2]c1ccccc1)	3.406
C-C	[CH2]CCc1cc(N(C)C)cc2c1CCNC2 + phenyl radical ([c]1ccccc1)	4.503
C-H	[CH2]N(C)c1cc(CCCc2ccccc2)c2c(c1)CNCC2 + hydrogen atom ([H])	3.906
C-H	CN(C)c1[c]c(CCCc2ccccc2)c2c(c1)CNCC2 + hydrogen atom ([H])	4.806
C-H	CN(C)c1cc([CH]CCc2ccccc2)c2c(c1)CNCC2 + hydrogen atom ([H])	3.851
C-H	CN(C)c1cc(C[CH]Cc2ccccc2)c2c(c1)CNCC2 + hydrogen atom ([H])	4.235
C-H	CN(C)c1cc(CC[CH]c2ccccc2)c2c(c1)CNCC2 + hydrogen atom ([H])	3.747
C-H	CN(C)c1cc(CCCc2[c]cccc2)c2c(c1)CNCC2 + hydrogen atom ([H])	4.848
C-H	CN(C)c1cc(CCCc2c[c]ccc2)c2c(c1)CNCC2 + hydrogen atom ([H])	4.868
C-H	CN(C)c1cc(CCCc2cc[c]cc2)c2c(c1)CNCC2 + hydrogen atom ([H])	4.889
C-H	CN(C)c1[c]c2c(c(CCCc3ccccc3)c1)CCNC2 + hydrogen atom ([H])	4.813
C-H	CN(C)c1cc2c(c(CCCc3ccccc3)c1)CCN[CH]2 + hydrogen atom ([H])	3.389
N-H	CN(C)c1cc(CCCc2ccccc2)c2c(c1)C[N]CC2 + hydrogen atom ([H])	4.078
C-H	CN(C)c1cc(CCCc2ccccc2)c2c(c1)CN[CH]C2 + hydrogen atom ([H])	4.025
C-H	CN(C)c1cc(CCCc2ccccc2)c2c(c1)CNC[CH]2 + hydrogen atom ([H])	3.675